Relaxed molecules: computed positions (Å); atoms in the order of the SMILES, hydrogens last

**CC(=O)CC(=O)/C=C(\O)OC(C)=O**

atom x y z
C1 1.426 0.529 -3.627
C2 0.699 1.319 -2.576
O3 1.158 2.310 -2.057
C4 -0.674 0.791 -2.167
C5 -0.485 -0.365 -1.211
O6 -0.318 -1.509 -1.674
C7 -0.464 -0.074 0.191
C8 -0.253 -1.114 1.051
O9 -0.074 -2.345 0.663
O10 -0.146 -1.052 2.399
C11 -0.613 0.008 3.155
C12 -0.229 -0.219 4.580
O13 -1.228 0.930 2.716
H14 1.394 -0.534 -3.386
H15 2.450 0.879 -3.714
H16 0.912 0.655 -4.581
H17 -1.206 0.416 -3.039
H18 -1.221 1.600 -1.692
H19 -0.612 0.926 0.547
H20 -0.128 -2.308 -0.344
H21 0.856 -0.242 4.662
H22 -0.606 -1.184 4.912
H23 -0.635 0.580 5.190

Bonds of each atom but hydrogen, with their lengths:
C1: C2 1.502, H14 1.090, H15 1.086, H16 1.091
C2: C1 1.502, O3 1.209, C4 1.527
O3: C2 1.209
C4: C2 1.527, C5 1.512, H17 1.088, H18 1.086
C5: C4 1.512, O6 1.245, C7 1.432
O6: C5 1.245
C7: C5 1.432, C8 1.366, H19 1.072
C8: C7 1.366, O9 1.303, O10 1.354
O9: C8 1.303, H20 1.009
O10: C8 1.354, C11 1.383
C11: O10 1.383, C12 1.493, O13 1.192
C12: C11 1.493, H21 1.088, H22 1.088, H23 1.084
O13: C11 1.192

C7=C8 E: C5 and O10 on opposite sides

**CP(C)[C@H]1CCC=C1CCl**

atom x y z
C1 -0.619 1.535 1.404
P2 -1.487 0.076 0.701
C3 -2.653 0.925 -0.434
C4 -0.233 -0.533 -0.532
C5 0.543 0.517 -1.357
C6 1.922 0.651 -0.678
C7 2.034 -0.621 0.114
C8 0.870 -1.274 0.184
C9 0.634 -2.547 0.908
Cl10 0.169 -3.854 -0.243
H11 -1.278 2.015 2.127
H12 -0.338 2.268 0.647
H13 0.274 1.204 1.933
H14 -3.180 0.183 -1.034
H15 -2.153 1.631 -1.097
H16 -3.393 1.465 0.156
H17 -0.794 -1.216 -1.176
H18 0.677 0.136 -2.369
H19 0.024 1.471 -1.439
H20 2.726 0.758 -1.406
H21 1.973 1.523 -0.020
H22 2.950 -0.955 0.583
H23 -0.194 -2.468 1.607
H24 1.527 -2.889 1.421

Bonds of each atom but hydrogen, with their lengths:
C1: P2 1.837, H11 1.090, H12 1.091, H13 1.089
P2: C1 1.837, C3 1.835, C4 1.861
C3: P2 1.835, H14 1.090, H15 1.090, H16 1.090
C4: P2 1.861, C5 1.544, C8 1.509, H17 1.094
C5: C4 1.544, C6 1.543, H18 1.090, H19 1.089
C6: C5 1.543, C7 1.503, H20 1.090, H21 1.094
C7: C6 1.503, C8 1.336, H22 1.082
C8: C4 1.509, C7 1.336, C9 1.483
C9: C8 1.483, Cl10 1.803, H23 1.086, H24 1.085
Cl10: C9 1.803